Conformers of C=C[C@H](O)N/C=C\O, computed (gas phase, atoms numbered as in the SMILES, hydrogens last, ±0.4 kJ/mol)

conformer,shape,energy above the lowest (kJ/mol)
1,C1-C2-C3-O4 -2°; C2-C3-O4-H13 -75°; C2-C3-N5-C6 -148°; C3-N5-C6-C7 -43°; C6-C7-O8-H17 -2°; hydrogen bond O8-H···O4 1.82 Å,0.0
2,C1-C2-C3-O4 -122°; C2-C3-O4-H13 -175°; C2-C3-N5-C6 41°; C3-N5-C6-C7 41°; C6-C7-O8-H17 5°; hydrogen bond O8-H···O4 1.80 Å,3.6
3,C1-C2-C3-O4 111°; C2-C3-O4-H13 -67°; C2-C3-N5-C6 -157°; C3-N5-C6-C7 -41°; C6-C7-O8-H17 -3°; hydrogen bond O8-H···O4 1.78 Å,4.9
4,C1-C2-C3-O4 -112°; C2-C3-O4-H13 60°; C2-C3-N5-C6 -166°; C3-N5-C6-C7 -69°; C6-C7-O8-H17 18°; hydrogen bond O8-H···O4 1.80 Å,7.3